## Computed conformers (gas phase, atoms numbered as in the SMILES, hydrogens last, machine-learned potential, ±0.4 kJ/mol)

### Cc1cnnc(CCO)c1

conformer: shape, ΔE (kJ/mol)
1: N5-C6-C7-C8 21°; C6-C7-C8-O9 -68°; C7-C8-O9-H19 62°; hydrogen bond O9-H···N5 2.06 Å, 0.0
2: N5-C6-C7-C8 72°; C6-C7-C8-O9 63°; C7-C8-O9-H19 -75°, 9.8
3: N5-C6-C7-C8 82°; C6-C7-C8-O9 179°; C7-C8-O9-H19 69°, 12.9
4: N5-C6-C7-C8 92°; C6-C7-C8-O9 64°; C7-C8-O9-H19 75°, 13.6
5: N5-C6-C7-C8 12°; C6-C7-C8-O9 177°; C7-C8-O9-H19 178°, 14.4

### Cc1cnnc(NC(=O)Nc2cccc3c2NC[C@@H]2CCC[C@@H]32)n1

1: N5-C6-N7-C8 2°; C6-N7-C8-O9 176°; N7-C8-N10-C11 172°; C8-N10-C11-C12 -130°; hydrogen bond N10-H···N5 1.90 Å; hydrogen bond N17-H···O9 1.91 Å, 0.0
2: N5-C6-N7-C8 -3°; C6-N7-C8-O9 -172°; N7-C8-N10-C11 -179°; C8-N10-C11-C12 -22°; hydrogen bond N10-H···N5 1.90 Å, 3.9
3: N5-C6-N7-C8 -177°; C6-N7-C8-O9 179°; N7-C8-N10-C11 -175°; C8-N10-C11-C12 130°; hydrogen bond N10-H···N24 1.92 Å; hydrogen bond N17-H···O9 1.90 Å, 4.5
4: N5-C6-N7-C8 6°; C6-N7-C8-O9 170°; N7-C8-N10-C11 178°; C8-N10-C11-C12 19°; hydrogen bond N10-H···N5 1.91 Å, 5.1
5: N5-C6-N7-C8 178°; C6-N7-C8-O9 -174°; N7-C8-N10-C11 179°; C8-N10-C11-C12 -19°; hydrogen bond N10-H···N24 1.91 Å, 7.5

### Cc1cnnc(NC(=O)Nc2cccc3c2NC[C@@H]2CCC[C@H]32)n1

1: N5-C6-N7-C8 5°; C6-N7-C8-O9 171°; N7-C8-N10-C11 179°; C8-N10-C11-C12 20°; hydrogen bond N10-H···N5 1.89 Å, 0.0
2: N5-C6-N7-C8 7°; C6-N7-C8-O9 169°; N7-C8-N10-C11 177°; C8-N10-C11-C12 24°; hydrogen bond N10-H···N5 1.89 Å, 0.2
3: N5-C6-N7-C8 -2°; C6-N7-C8-O9 -173°; N7-C8-N10-C11 -180°; C8-N10-C11-C12 -24°; hydrogen bond N10-H···N5 1.89 Å, 1.0
4: N5-C6-N7-C8 4°; C6-N7-C8-O9 172°; N7-C8-N10-C11 179°; C8-N10-C11-C12 12°; hydrogen bond N10-H···N5 1.92 Å, 2.6
5: N5-C6-N7-C8 -178°; C6-N7-C8-O9 -178°; N7-C8-N10-C11 177°; C8-N10-C11-C12 -21°; hydrogen bond N10-H···N24 1.89 Å, 4.2